**Electron affinities of radicals, computed (isolated molecules, 298.15 K, machine-learned potential, ±1.9 kJ/mol)**

| radical | anion | electron affinity (kJ/mol) |
| --- | --- | --- |
| C[Si](C)(C)C=C[NH] | C[Si](C)(C)C=C[NH-] | 164 |
| C[Si](C)(C)C=CC[O] | C[Si](C)(C)C=CC[O-] | 202 |